Calculated effects of one substituent (gas phase, 298.15 K, machine-learned potential, ±0.5 kcal/mol)

Bond dissociation enthalpy

substituent: molecule, product, bond dissociation enthalpy (kcal/mol)
methylthio: CSc1cc(CO)no1, CSc1[c]c(CO)no1 + [H], 121.8
hydroxy: OCc1cc(O)on1, OCc1[c]c(O)on1 + [H], 122.9
4-methylphenyl: Cc1ccc(-c2cc(CO)no2)cc1, Cc1ccc(-c2[c]c(CO)no2)cc1 + [H], 121.3
carboxy: O=C(O)c1cc(CO)no1, O=C(O)c1[c]c(CO)no1 + [H], 122.6
vinyl: C=Cc1cc(CO)no1, C=Cc1[c]c(CO)no1 + [H], 121.7

ethynyl: C#Cc1cc(C(=O)O)no1, C#Cc1[c]c(C(=O)O)no1 + [H], 123.6
dimethylamino: CN(C)c1cc(C(=O)O)no1, CN(C)c1[c]c(C(=O)O)no1 + [H], 123.3
ethyl: CCc1cc(C(=O)O)no1, CCc1[c]c(C(=O)O)no1 + [H], 123.3
tert-butyl: CC(C)(C)c1cc(C(=O)O)no1, CC(C)(C)c1[c]c(C(=O)O)no1 + [H], 123.0
H: O=C(O)c1ccon1, O=C(O)c1[c]con1 + [H], 123.4

Proton affinity

substituent: molecule, product, proton affinity (kcal/mol)
vinyl: C=CCOC(=O)NCCc1ccccc1, C=CCOC(=[OH+])NCCc1ccccc1, 213.2
isopropyl: CC(C)COC(=O)NCCc1ccccc1, CC(C)COC(=[OH+])NCCc1ccccc1, 218.0
H: COC(=O)NCCc1ccccc1, COC(=[OH+])NCCc1ccccc1, 215.3
formyl: O=CCOC(=O)NCCc1ccccc1, O=CCOC(=[OH+])NCCc1ccccc1, 214.5
bromo: O=C(NCCc1ccccc1)OCBr, [OH+]=C(NCCc1ccccc1)OCBr, 208.7